# Bond strengths (calculated, isolated molecules, 298.15 K, ±0.019 eV)

## Sc1c[nH]nn1

bond: radicals formed | bond dissociation enthalpy (eV)
C-S: sulfanyl radical, [SH] + [c]1c[nH]nn1 | 4.058
S-H: [S]c1c[nH]nn1 + hydrogen atom, [H] | 3.472
C-H: Sc1[c][nH]nn1 + hydrogen atom, [H] | 5.297
N-H: SC1=C[N]N=N1 + hydrogen atom, [H] | 4.216

## Sc1ccc(Cl)c(Br)c1

C-S: sulfanyl radical, [SH] + Clc1cc[c]cc1Br | 3.809
C-Cl: Sc1cc[c]c(Br)c1 + chlorine atom, [Cl] | 4.180
C-Br: Sc1c[c]c(Cl)cc1 + bromine atom, [Br] | 3.534
S-H: [S]c1ccc(Cl)c(Br)c1 + hydrogen atom, [H] | 3.494
C-H: Sc1[c]cc(Cl)c(Br)c1 + hydrogen atom, [H] | 4.928
C-H: Sc1c[c]c(Cl)c(Br)c1 + hydrogen atom, [H] | 4.951
C-H: Sc1[c]c(Br)c(Cl)cc1 + hydrogen atom, [H] | 4.936

## Sc1ccc2c(n1)NCC2

C-S: sulfanyl radical, [SH] + [c]1ccc2c(n1)NCC2 | 3.721
S-H: [S]c1ccc2c(n1)NCC2 + hydrogen atom, [H] | 3.600
C-H: Sc1[c]cc2c(n1)NCC2 + hydrogen atom, [H] | 4.969
C-H: Sc1c[c]c2c(n1)NCC2 + hydrogen atom, [H] | 4.861
N-H: Sc1ccc2c(n1)[N]CC2 + hydrogen atom, [H] | 3.866
C-H: Sc1ccc2c(n1)N[CH]C2 + hydrogen atom, [H] | 3.932
C-H: Sc1ccc2c(n1)NC[CH]2 + hydrogen atom, [H] | 3.611

## Sc1ccnnn1

C-S: sulfanyl radical, [SH] + [c]1ccnnn1 | 3.700
S-H: [S]c1ccnnn1 + hydrogen atom, [H] | 3.896
C-H: Sc1[c]cnnn1 + hydrogen atom, [H] | 4.830
C-H: Sc1c[c]nnn1 + hydrogen atom, [H] | 4.693

## Sc1cn[nH]c1

C-S: sulfanyl radical, [SH] + [c]1cn[nH]c1 | 4.097
S-H: [S]c1cn[nH]c1 + hydrogen atom, [H] | 3.371
C-H: Sc1[c]n[nH]c1 + hydrogen atom, [H] | 5.127
N-H: SC1=C[N]N=C1 + hydrogen atom, [H] | 4.354
C-H: Sc1[c][nH]nc1 + hydrogen atom, [H] | 5.225

## Sc1cn[nH]n1

C-S: sulfanyl radical, [SH] + [c]1cn[nH]n1 | 4.050
S-H: [S]c1cn[nH]n1 + hydrogen atom, [H] | 3.513
C-H: Sc1[c]n[nH]n1 + hydrogen atom, [H] | 5.229
N-H: SC1=N[N]N=C1 + hydrogen atom, [H] | 4.364

## Sc1cnncn1

C-S: sulfanyl radical, [SH] + [c]1cnncn1 | 3.632
S-H: [S]c1cnncn1 + hydrogen atom, [H] | 3.895
C-H: Sc1[c]nncn1 + hydrogen atom, [H] | 4.704
C-H: Sc1cnn[c]n1 + hydrogen atom, [H] | 4.779